Interaction energies (computed, gas phase, molecules kept rigid in the shapes that they have in contact, zero with the same shapes far apart, ±0.4 kJ/mol)

C=CCC(=O)F and tetrahydrofuran, C1CCOC1, C···O

distance (Å): interaction energy (kJ/mol)
2.40: -15.7
2.60: -27.7
2.80: -30.4
3.00: -28.9
3.20: -25.7
3.50: -20.4
3.80: -15.7
4.30: -10.2
4.80: -6.7
5.80: -3.1
6.80: -1.7
8.80: -0.7

COC(=S)CBr and ethylene, C=C, Br···C

3.51: -6.3
3.71: -10.7
3.91: -11.8
4.11: -11.1
4.31: -9.8
4.61: -7.5
4.91: -5.6
5.41: -3.3
5.91: -1.9
6.91: -0.7
7.91: -0.3
9.91: -0.1